# Calculated conformers (gas phase, atoms numbered as in the SMILES, hydrogens last, ±0.1 kcal/mol)

## CC#C/C=C\OC[Si](C)(C)C

conformer: shape | energy above the lowest (kcal/mol)
1: C4-C5-O6-C7 -176°; C5-O6-C7-Si8 -180°; O6-C7-Si8-C9 61° | 0.00
2: C4-C5-O6-C7 0°; C5-O6-C7-Si8 -180°; O6-C7-Si8-C9 60° | 0.50
3: C4-C5-O6-C7 2°; C5-O6-C7-Si8 -93°; O6-C7-Si8-C9 -76° | 0.65
4: C4-C5-O6-C7 1°; C5-O6-C7-Si8 -93°; O6-C7-Si8-C9 167° | 0.78
5: C4-C5-O6-C7 156°; C5-O6-C7-Si8 -90°; O6-C7-Si8-C9 -171° | 0.90

## CC#C/C=C/OCc1ccc(C#N)cc1

1: C4-C5-O6-C7 3°; C5-O6-C7-C8 -74°; O6-C7-C8-C9 153° | 0.00
2: C4-C5-O6-C7 3°; C5-O6-C7-C8 -74°; O6-C7-C8-C9 152° | 0.00
3: C4-C5-O6-C7 0°; C5-O6-C7-C8 179°; O6-C7-C8-C9 -12° | 0.01
4: C4-C5-O6-C7 171°; C5-O6-C7-C8 -71°; O6-C7-C8-C9 -24° | 1.16

## CC#C/C=C/OCc1ccc(Cl)cc1

1: C4-C5-O6-C7 3°; C5-O6-C7-C8 -74°; O6-C7-C8-C9 149° | 0.00
2: C4-C5-O6-C7 4°; C5-O6-C7-C8 -75°; O6-C7-C8-C9 -34° | 0.02
3: C4-C5-O6-C7 0°; C5-O6-C7-C8 -180°; O6-C7-C8-C9 -90° | 0.08
4: C4-C5-O6-C7 -179°; C5-O6-C7-C8 -66°; O6-C7-C8-C9 -44° | 1.18
5: C4-C5-O6-C7 174°; C5-O6-C7-C8 -66°; O6-C7-C8-C9 -48° | 1.20

## CC#C/C=C\OCc1ccccc1

1: C4-C5-O6-C7 166°; C5-O6-C7-C8 -68°; O6-C7-C8-C9 145° | 0.00
2: C4-C5-O6-C7 180°; C5-O6-C7-C8 -66°; O6-C7-C8-C9 -40° | 0.09
3: C4-C5-O6-C7 -1°; C5-O6-C7-C8 -79°; O6-C7-C8-C9 162° | 0.30
4: C4-C5-O6-C7 1°; C5-O6-C7-C8 178°; O6-C7-C8-C9 116° | 0.73
5: C4-C5-O6-C7 -173°; C5-O6-C7-C8 -171°; O6-C7-C8-C9 42° | 0.99

## CC#CCO/C=C/C

1: C3-C4-O5-C6 73°; C4-O5-C6-C7 -2° | 0.00
2: C3-C4-O5-C6 180°; C4-O5-C6-C7 0° | 0.26
3: C3-C4-O5-C6 65°; C4-O5-C6-C7 167° | 1.35
4: C3-C4-O5-C6 -175°; C4-O5-C6-C7 -159° | 2.35

## CC#CCO/C=C\C

1: C3-C4-O5-C6 66°; C4-O5-C6-C7 170° | 0.00
2: C3-C4-O5-C6 -177°; C4-O5-C6-C7 -168° | 0.92
3: C3-C4-O5-C6 -79°; C4-O5-C6-C7 -2° | 3.60
4: C3-C4-O5-C6 179°; C4-O5-C6-C7 1° | 4.43